**Bonds broken and formed (computed, isolated molecules, 298.15 K, bond dissociation enthalpies in kJ/mol, machine-learned potential, ±2 kJ/mol)**

N=C(O)Cc1ccc(C(F)(F)F)cc1 + S → N=C(O)CS + FC(F)(F)c1ccccc1; broken C-C in N=C(O)Cc1ccc(C(F)(F)F)cc1 406, S-H in S 380; formed C-S in N=C(O)CS 284, C-H in FC(F)(F)c1ccccc1 473; ΔH 786 - 757 = 29 kJ/mol

CC(C)CC(=O)Br + Cl → CCl + CCCC(=O)Br; broken C-C in CC(C)CC(=O)Br 371, Cl-H in Cl 431; formed C-Cl in CCl 350, C-H in CCCC(=O)Br 415; ΔH 802 - 765 = 37 kJ/mol